Conformers (calculated, gas phase, atoms numbered as in the SMILES, hydrogens last, from a machine-learned potential, ±0.4 kJ/mol):

Cc1ccc(NC(=O)C/N=C/c2ccncc2)c([N+](=O)[O-])c1Cl:

{"conformer": "1", "shape": "C4-C5-N6-C7 -20°; C5-N6-C7-O8 1°; N6-C7-C9-N10 14°; C7-C9-N10-C11 138°; N10-C11-C12-C13 7°; hydrogen bond N6-H···N10 2.07 Å; hydrogen bond N6-H···O20 2.09 Å", "relative_energy_kj_per_mol": 0.00}
{"conformer": "2", "shape": "C4-C5-N6-C7 16°; C5-N6-C7-O8 1°; N6-C7-C9-N10 -15°; C7-C9-N10-C11 -139°; N10-C11-C12-C13 173°; hydrogen bond N6-H···N10 2.07 Å; hydrogen bond N6-H···O20 2.08 Å", "relative_energy_kj_per_mol": 0.00}
{"conformer": "3", "shape": "C4-C5-N6-C7 16°; C5-N6-C7-O8 1°; N6-C7-C9-N10 12°; C7-C9-N10-C11 139°; N10-C11-C12-C13 2°; hydrogen bond N6-H···N10 2.06 Å; hydrogen bond N6-H···O21 2.08 Å", "relative_energy_kj_per_mol": 0.24}

Cc1ccc(NC(=O)C/N=C\c2ccncc2)c([N+](=O)[O-])c1Cl:

{"conformer": "1", "shape": "C4-C5-N6-C7 21°; C5-N6-C7-O8 0°; N6-C7-C9-N10 -7°; C7-C9-N10-C11 -151°; N10-C11-C12-C13 144°; hydrogen bond N6-H···N10 2.05 Å; hydrogen bond N6-H···O21 2.11 Å", "relative_energy_kj_per_mol": 0.00}
{"conformer": "2", "shape": "C4-C5-N6-C7 -18°; C5-N6-C7-O8 0°; N6-C7-C9-N10 -7°; C7-C9-N10-C11 -155°; N10-C11-C12-C13 148°; hydrogen bond N6-H···N10 2.05 Å; hydrogen bond N6-H···O21 2.12 Å", "relative_energy_kj_per_mol": 0.49}
{"conformer": "3", "shape": "C4-C5-N6-C7 14°; C5-N6-C7-O8 1°; N6-C7-C9-N10 18°; C7-C9-N10-C11 114°; N10-C11-C12-C13 134°; hydrogen bond N6-H···N10 2.12 Å; hydrogen bond N6-H···O20 2.08 Å", "relative_energy_kj_per_mol": 6.24}
{"conformer": "4", "shape": "C4-C5-N6-C7 10°; C5-N6-C7-O8 3°; N6-C7-C9-N10 19°; C7-C9-N10-C11 109°; N10-C11-C12-C13 -45°; hydrogen bond N6-H···N10 2.11 Å; hydrogen bond N6-H···O20 2.08 Å", "relative_energy_kj_per_mol": 6.39}